Reaction energies (computed, gas phase, 298.15 K, machine-learned potential, ±0.04 eV)

reaction: heat of reaction (eV)
COC(=O)CC=Cc1cccc(C=O)c1 + ClCl ⇌ COC(=O)CC=Cc1cc(C=O)ccc1Cl + Cl: -1.252
COC(=O)CC=Cc1cccc(C=O)c1 + C ⇌ C=CCC(=O)OC + Cc1cccc(C=O)c1: 0.309
COC(=O)CC=Cc1cccc(C=O)c1 + [H][H] ⇌ COC(=O)CCCc1cccc(C=O)c1: -1.222
COC(=O)CC=Cc1cccc(C=O)c1 + O ⇌ COC(=O)CC=Cc1cccc(C(O)O)c1: -0.138
COC(=O)CC=Cc1cccc(Cl)c1 + C=CC=C ⇌ COC(=O)CC1CC=CCC1c1cccc(Cl)c1: -1.695
COC(=O)CC=Cc1cccc(Cl)c1 + Cl ⇌ COC(=O)CC(Cl)Cc1cccc(Cl)c1: -0.595
COC(=O)CC=Cc1cccc(Cl)c1 + [H][H] ⇌ COC(=O)CCCc1cccc(Cl)c1: -1.210
COC(=O)CC=Cc1cccc(Cl)c1 + Cl ⇌ COC(=O)CCC(Cl)c1cccc(Cl)c1: -0.588